# Heats of reaction (computed, isolated molecules, 298.15 K, ±0.03 eV)

| reaction | ΔH (eV) | ΔG (eV) |
| --- | --- | --- |
| Nc1ncn(C=NO)n1 + ClCl -> Nc1nc(Cl)n(C=NO)n1 + Cl | -1.017 | -0.988 |
| CS(=O)(=O)COC(=O)NCO + O -> CS(=O)(=O)CO + O=C(O)NCO | 0.012 | -0.098 |
| CSCOC(=O)c1cccc(N(C)C)c1 + O[N+](=O)[O-] -> CSCOC(=O)c1cccc(N(C)C)c1[N+](=O)[O-] + O | -0.923 | -0.833 |
| CS(=O)C1OCOO1 + ClCl -> CS(=O)C1(Cl)OCOO1 + Cl | -1.350 | -1.314 |
| C=CCCC(C)C(=O)N=[N+]=[N-] + O -> CC(CCCCO)C(=O)N=[N+]=[N-] | -0.320 | 0.163 |
| CCCC(=O)OCS(C)(=O)=O + C -> CC + CCC(=O)OCS(C)(=O)=O | 0.117 | 0.056 |
| CSCC(=O)C=CCN(C)C + [H][H] -> CSCC(O)C=CCN(C)C | -0.550 | -0.166 |
| N#Cc1ccc2c(C(F)(F)F)c[nH]c2c1 + ClCl -> N#Cc1cc(Cl)c2c(C(F)(F)F)c[nH]c2c1 + Cl | -1.137 | -1.099 |
| COC(=O)n1cc2c(c1)CCCC2 + O -> CO + O=C(O)n1cc2c(c1)CCCC2 | 0.210 | 0.161 |
| CC(C=O)c1ccco1 + CO -> COC(O)C(C)c1ccco1 | -0.574 | 0.008 |
| CC(=O)OCOC(=O)C(O)c1ccccc1 -> CC(=O)OCOC(=O)C(=O)c1ccccc1 + [H][H] | 0.935 | 0.523 |
| CC(=O)c1ccno1 + C -> CC + O=Cc1ccno1 | 0.479 | 0.458 |